# Calculated enthalpies of homolysis (gas phase, 298.15 K, from a machine-learned potential, ±0.02 eV)

## CC(=O)c1nccc(Cl)n1

| bond | radicals formed | enthalpy of homolysis (eV) |
| --- | --- | --- |
| C-C | [CH3] + O=[C]c1nccc(Cl)n1 | 3.758 |
| C-C | C[C]=O + Clc1ccn[c]n1 | 3.953 |
| C-Cl | CC(=O)c1n[c]ccn1 + [Cl] | 3.970 |
| C-H | [CH2]C(=O)c1nccc(Cl)n1 + [H] | 4.139 |
| C-H | CC(=O)c1n[c]cc(Cl)n1 + [H] | 4.653 |
| C-H | CC(=O)c1nc[c]c(Cl)n1 + [H] | 5.029 |

## CC(=O)c1c[nH]c2cc(Br)ccc12

| bond | radicals formed | enthalpy of homolysis (eV) |
| --- | --- | --- |
| C-Br | CC(=O)c1c[nH]c2c[c]ccc12 + [Br] | 3.570 |
| C-C | [CH3] + O=[C]c1c[nH]c2cc(Br)ccc12 | 3.671 |
| N-H | CC(=O)C1=C[N]c2cc(Br)ccc21 + [H] | 4.062 |
| C-H | [CH2]C(=O)c1c[nH]c2cc(Br)ccc12 + [H] | 4.193 |
| C-C | C[C]=O + Brc1ccc2[c]c[nH]c2c1 | 4.672 |
| C-H | CC(=O)c1c[nH]c2cc(Br)c[c]c12 + [H] | 4.925 |
| C-H | CC(=O)c1c[nH]c2cc(Br)[c]cc12 + [H] | 4.952 |
| C-H | CC(=O)c1c[nH]c2[c]c(Br)ccc12 + [H] | 4.981 |
| C-H | CC(=O)c1[c][nH]c2cc(Br)ccc12 + [H] | 5.158 |

## NCc1ccc2cc(CO)oc2c1

| bond | radicals formed | enthalpy of homolysis (eV) |
| --- | --- | --- |
| C-N | [NH2] + [CH2]c1ccc2cc(CO)oc2c1 | 3.143 |
| C-O | [CH2]c1cc2ccc(CN)cc2o1 + [OH] | 3.339 |
| C-H | N[CH]c1ccc2cc(CO)oc2c1 + [H] | 3.451 |
| C-H | NCc1ccc2cc([CH]O)oc2c1 + [H] | 3.466 |
| C-C | [CH2]N + OCc1cc2cc[c]cc2o1 | 4.147 |
| N-H | [NH]Cc1ccc2cc(CO)oc2c1 + [H] | 4.365 |
| O-H | NCc1ccc2cc(C[O])oc2c1 + [H] | 4.608 |
| C-C | NCc1ccc2c[c]oc2c1 + [CH2]O | 4.679 |
| C-H | NCc1[c]cc2cc(CO)oc2c1 + [H] | 4.903 |
| C-H | NCc1c[c]c2cc(CO)oc2c1 + [H] | 4.915 |
| C-H | NCc1[c]c2oc(CO)cc2cc1 + [H] | 4.985 |
| C-H | NCc1ccc2[c]c(CO)oc2c1 + [H] | 5.208 |

## C#Cc1cscc1OC(C)=O

| bond | radicals formed | enthalpy of homolysis (eV) |
| --- | --- | --- |
| C-O | C#Cc1cscc1[O] + C[C]=O | 3.164 |
| C-C | C#Cc1cscc1O[C]=O + [CH3] | 4.104 |
| C-H | C#Cc1cscc1OC([CH2])=O + [H] | 4.257 |
| C-O | C#Cc1[c]csc1 + CC([O])=O | 4.410 |
| C-H | C#Cc1cs[c]c1OC(C)=O + [H] | 5.116 |
| C-H | C#Cc1[c]scc1OC(C)=O + [H] | 5.159 |
| C-H | [C]#Cc1cscc1OC(C)=O + [H] | 5.610 |
| C-C | [C]#C + CC(=O)Oc1[c]csc1 | 6.209 |

## COCCC(C)F

| bond | radicals formed | enthalpy of homolysis (eV) |
| --- | --- | --- |
| C-O | [CH3] + CC(F)CC[O] | 3.640 |
| C-O | C[O] + [CH2]CC(C)F | 3.751 |
| C-C | [CH2]OC + [CH2]C(C)F | 3.837 |
| C-C | [CH2]COC + C[CH]F | 4.012 |
| C-C | COCC[CH]F + [CH3] | 4.030 |
| C-H | CO[CH]CC(C)F + [H] | 4.137 |
| C-H | [CH2]OCCC(C)F + [H] | 4.176 |
| C-H | COCC[C](C)F + [H] | 4.299 |
| C-H | COC[CH]C(C)F + [H] | 4.419 |
| C-H | [CH2]C(F)CCOC + [H] | 4.471 |
| C-F | C[CH]CCOC + [F] | 5.026 |

## FC1CCN(c2ccccc2)C1

| bond | radicals formed | enthalpy of homolysis (eV) |
| --- | --- | --- |
| C-H | FC1[CH]N(c2ccccc2)CC1 + [H] | 3.794 |
| C-H | FC1C[CH]N(c2ccccc2)C1 + [H] | 3.924 |
| C-N | FC1CC[N]C1 + [c]1ccccc1 | 4.152 |
| C-H | FC1[CH]CN(c2ccccc2)C1 + [H] | 4.323 |
| C-H | F[C]1CCN(c2ccccc2)C1 + [H] | 4.348 |
| C-H | FC1CCN(c2c[c]ccc2)C1 + [H] | 4.866 |
| C-H | FC1CCN(c2[c]cccc2)C1 + [H] | 4.879 |
| C-F | [F] + [CH]1CCN(c2ccccc2)C1 | 4.916 |
| C-H | FC1CCN(c2cc[c]cc2)C1 + [H] | 4.935 |